## Calculated reaction enthalpies from bond strengths (isolated molecules, 298.15 K, bond dissociation enthalpies in kJ/mol, machine-learned potential, ±2 kJ/mol)

COC(=O)CC(=O)C=CO + ammonia, N → methylamine, CN + O=C(O)CC(=O)C=CO; broken C-O in COC(=O)CC(=O)C=CO 371, N-H in ammonia, N 449; formed C-N in methylamine, CN 352, O-H in O=C(O)CC(=O)C=CO 462; ΔH 820 - 814 = 6 kJ/mol

COc1ccc(CC(=O)C=C(O)CN)cc1 + chloromethane, CCl → CC(=O)C=C(O)CN + COc1ccc(CCl)cc1; broken C-C in COc1ccc(CC(=O)C=C(O)CN)cc1 317, C-Cl in chloromethane, CCl 350; formed C-C in CC(=O)C=C(O)CN 372, C-Cl in COc1ccc(CCl)cc1 300; ΔH 667 - 672 = -5 kJ/mol